Conformers, computed (isolated molecules, atoms numbered as in the SMILES, hydrogens last, ±0.4 kJ/mol)

COC(=O)OC(=O)c1occc1NC(=O)N(C)[C@H]1OC[C@@H](Br)O1

conformer	shape	relative energy (kJ/mol)
1	C1-O2-C3-O4 2°; O2-C3-O5-C6 -146°; C3-O5-C6-O7 27°; O5-C6-C8-O9 4°; C11-C12-N13-C14 0°; hydrogen bond N13-H···O7 2.06 Å	0.0
2	C1-O2-C3-O4 -2°; O2-C3-O5-C6 148°; C3-O5-C6-O7 -27°; O5-C6-C8-O9 -4°; C11-C12-N13-C14 3°; hydrogen bond N13-H···O7 2.06 Å	0.1
3	C1-O2-C3-O4 0°; O2-C3-O5-C6 -159°; C3-O5-C6-O7 30°; O5-C6-C8-O9 -179°; C11-C12-N13-C14 2°	10.0
4	C1-O2-C3-O4 1°; O2-C3-O5-C6 -145°; C3-O5-C6-O7 27°; O5-C6-C8-O9 5°; C11-C12-N13-C14 -1°; hydrogen bond N13-H···O7 2.06 Å	16.3
5	C1-O2-C3-O4 -5°; O2-C3-O5-C6 -76°; C3-O5-C6-O7 -5°; O5-C6-C8-O9 -3°; C11-C12-N13-C14 -4°; hydrogen bond N13-H···O7 2.17 Å; hydrogen bond N13-H···O23 2.04 Å	18.0

COC(=O)OC(=O)n1ccc(Nc2cc(OC(F)F)ncn2)c1

conformer	shape	relative energy (kJ/mol)
1	C1-O2-C3-O4 -1°; O2-C3-O5-C6 147°; C3-O5-C6-O7 -27°; O5-C6-N8-C9 175°; C10-C11-N12-C13 -151°	0.0
2	C1-O2-C3-O4 1°; O2-C3-O5-C6 -151°; C3-O5-C6-O7 29°; O5-C6-N8-C9 2°; C10-C11-N12-C13 48°	0.2
3	C1-O2-C3-O4 1°; O2-C3-O5-C6 -152°; C3-O5-C6-O7 27°; O5-C6-N8-C9 -178°; C10-C11-N12-C13 -160°	0.4
4	C1-O2-C3-O4 5°; O2-C3-O5-C6 75°; C3-O5-C6-O7 6°; O5-C6-N8-C9 2°; C10-C11-N12-C13 150°	0.9
5	C1-O2-C3-O4 -5°; O2-C3-O5-C6 -73°; C3-O5-C6-O7 -5°; O5-C6-N8-C9 179°; C10-C11-N12-C13 30°	7.0

COC(=O)O[C@H](C)[C@H](C(N)=O)[C@]1(NCF)C[N@@]1COc1nnno1

conformer	shape	relative energy (kJ/mol)
1	C1-O2-C3-O4 -1°; O2-C3-O5-C6 -176°; C3-O5-C6-C7 -92°; O5-C6-C8-C9 -63°; C6-C8-C9-N10 162°; hydrogen bond N10-H···N17 2.26 Å	0.0
2	C1-O2-C3-O4 -2°; O2-C3-O5-C6 2°; C3-O5-C6-C7 -80°; O5-C6-C8-C9 87°; C6-C8-C9-N10 -75°; hydrogen bond N10-H···N17 2.04 Å	5.6
3	C1-O2-C3-O4 2°; O2-C3-O5-C6 177°; C3-O5-C6-C7 -79°; O5-C6-C8-C9 -169°; C6-C8-C9-N10 76°	8.2
4	C1-O2-C3-O4 1°; O2-C3-O5-C6 -173°; C3-O5-C6-C7 29°; O5-C6-C8-C9 37°; C6-C8-C9-N10 58°; hydrogen bond N10-H···O4 2.15 Å	15.9
5	C1-O2-C3-O4 -177°; O2-C3-O5-C6 -179°; C3-O5-C6-C7 -124°; O5-C6-C8-C9 -48°; C6-C8-C9-N10 -53°; hydrogen bond N10-H···O4 2.23 Å	19.4

COC(=O)O[C@H](C)[C@H](C(N)=O)[C@@]1(NCF)C[N@@]1COc1nnno1

conformer	shape	relative energy (kJ/mol)
1	C1-O2-C3-O4 -1°; O2-C3-O5-C6 172°; C3-O5-C6-C7 -118°; O5-C6-C8-C9 -59°; C6-C8-C9-N10 -36°; hydrogen bond N10-H···O4 2.07 Å	0.0
2	C1-O2-C3-O4 -6°; O2-C3-O5-C6 178°; C3-O5-C6-C7 -97°; O5-C6-C8-C9 67°; C6-C8-C9-N10 130°	3.0
3	C1-O2-C3-O4 -1°; O2-C3-O5-C6 -11°; C3-O5-C6-C7 -77°; O5-C6-C8-C9 72°; C6-C8-C9-N10 -52°	4.2
4	C1-O2-C3-O4 -2°; O2-C3-O5-C6 -8°; C3-O5-C6-C7 -82°; O5-C6-C8-C9 -55°; C6-C8-C9-N10 -40°	13.1
5	C1-O2-C3-O4 7°; O2-C3-O5-C6 20°; C3-O5-C6-C7 -94°; O5-C6-C8-C9 53°; C6-C8-C9-N10 -118°; hydrogen bond N10-H···N13 2.24 Å	13.7

COC(=O)O[C@](C[C@H](C)O)(OC(F)(F)F)[C@]1(NCSC)CCO1

conformer	shape	relative energy (kJ/mol)
1	C1-O2-C3-O4 -2°; O2-C3-O5-C6 172°; C3-O5-C6-C7 -51°; O5-C6-C7-C8 -179°; C6-C7-C8-C9 -171°; hydrogen bond N17-H···O4 1.95 Å	0.0
2	C1-O2-C3-O4 -2°; O2-C3-O5-C6 174°; C3-O5-C6-C7 -57°; O5-C6-C7-C8 -177°; C6-C7-C8-C9 -171°; hydrogen bond N17-H···O4 1.94 Å	2.3
3	C1-O2-C3-O4 -9°; O2-C3-O5-C6 -72°; C3-O5-C6-C7 -177°; O5-C6-C7-C8 66°; C6-C7-C8-C9 -66°	8.5
4	C1-O2-C3-O4 1°; O2-C3-O5-C6 -179°; C3-O5-C6-C7 61°; O5-C6-C7-C8 160°; C6-C7-C8-C9 -174°	10.8
5	C1-O2-C3-O4 -177°; O2-C3-O5-C6 180°; C3-O5-C6-C7 -52°; O5-C6-C7-C8 169°; C6-C7-C8-C9 -174°; hydrogen bond N17-H···O4 1.94 Å	12.6

COC(=O)O[C@](C[C@H](C)O)(OC(F)(F)F)[C@@]1(NCSC)CCO1

conformer	shape	relative energy (kJ/mol)
1	C1-O2-C3-O4 3°; O2-C3-O5-C6 166°; C3-O5-C6-C7 -174°; O5-C6-C7-C8 60°; C6-C7-C8-C9 -169°; hydrogen bond O10-H···O23 2.03 Å; hydrogen bond N17-H···O10 2.05 Å	0.0
2	C1-O2-C3-O4 179°; O2-C3-O5-C6 179°; C3-O5-C6-C7 -28°; O5-C6-C7-C8 -51°; C6-C7-C8-C9 -106°; hydrogen bond O10-H···O4 2.11 Å	10.8
3	C1-O2-C3-O4 1°; O2-C3-O5-C6 -177°; C3-O5-C6-C7 58°; O5-C6-C7-C8 159°; C6-C7-C8-C9 177°; hydrogen bond O10-H···O23 2.09 Å	15.9
4	C1-O2-C3-O4 0°; O2-C3-O5-C6 144°; C3-O5-C6-C7 166°; O5-C6-C7-C8 165°; C6-C7-C8-C9 180°	22.8
5	C1-O2-C3-O4 1°; O2-C3-O5-C6 -166°; C3-O5-C6-C7 -48°; O5-C6-C7-C8 -157°; C6-C7-C8-C9 -98°	23.0